Conformers of C1CC[C@H]2CCCN[C@@H]2[C@H](C[C@H]2CC[C@@H]3CCC[C@H]3C2)CC1, computed (gas phase, atoms numbered as in the SMILES, hydrogens last, machine-learned potential, ±0.004 eV):

conformer	shape	energy above the lowest (eV)
1	C9-C10-C11-C12 60°; C10-C11-C12-C13 138°; C3 on C4 equatorial; C10 on C9 equatorial; C11 on C12 equatorial; C16 on C15 equatorial; C18 on C19 equatorial	0.000
2	C9-C10-C11-C12 148°; C10-C11-C12-C13 66°; C3 on C4 equatorial; C10 on C9 equatorial; C11 on C12 equatorial; C16 on C15 equatorial; C18 on C19 equatorial	0.005
3	C9-C10-C11-C12 150°; C10-C11-C12-C13 -65°; C3 on C4 equatorial; C10 on C9 equatorial; C11 on C12 equatorial; C16 on C15 equatorial; C18 on C19 equatorial	0.024
4	C9-C10-C11-C12 61°; C10-C11-C12-C13 -85°; C3 on C4 equatorial; C10 on C9 equatorial; C11 on C12 equatorial; C16 on C15 equatorial; C18 on C19 equatorial	0.032
5	C9-C10-C11-C12 179°; C10-C11-C12-C13 178°	0.163